**Reaction enthalpies from bond strengths, computed (gas phase, 298.15 K, bond dissociation enthalpies in kcal/mol, ±0.5 kcal/mol)**

CCCOCC(=O)O + C (methane) -> CCCOCC(C)=O + O (water): ΔH 9.6 kcal/mol
  broken: C-O in CCCOCC(=O)O 108.2, C-H in C (methane) 104.7
  formed: C-C in CCCOCC(C)=O 84.7, O-H in O (water) 118.6